Computed acidities (isolated molecules, 298.15 K, ±2 kJ/mol)

CS(=O)(=O)c1cc(N)n[nH]1

| ion formed | atom | deprotonation enthalpy (kJ/mol) |
| --- | --- | --- |
| CS(=O)(=O)c1cc(N)n[n-]1 | N | 1407 |
| [CH2-]S(=O)(=O)c1cc(N)n[nH]1 | C | 1495 |
| CS(=O)(=O)c1cc([NH-])n[nH]1 | N | 1509 |

C#CC1CN(C(=O)OC)CCO1

| ion formed | atom | deprotonation enthalpy (kJ/mol) |
| --- | --- | --- |
| [C-]#CC1CN(C(=O)OC)CCO1 | C | 1538 |

CC(C)(CC(N)=O)c1cnc(NS(=O)(=O)c2cnc[nH]2)cn1

| ion formed | atom | deprotonation enthalpy (kJ/mol) |
| --- | --- | --- |
| CC(C)(CC(N)=O)c1cnc(NS(=O)(=O)c2cnc[n-]2)cn1 | N | 1328 |
| CC(C)(CC(N)=O)c1cnc([N-]S(=O)(=O)c2cnc[nH]2)cn1 | N | 1352 |
| CC(C)([CH-]C(N)=O)c1cnc(NS(=O)(=O)c2cnc[nH]2)cn1 | C | 1437 |
| CC(C)(CC([NH-])=O)c1cnc(NS(=O)(=O)c2cnc[nH]2)cn1 | N | 1459 |

O=Cc1cc(S)no1

| ion formed | atom | deprotonation enthalpy (kJ/mol) |
| --- | --- | --- |
| O=Cc1cc([S-])no1 | S | 1366 |

C#CCCC(C)C(N)=O

| ion formed | atom | deprotonation enthalpy (kJ/mol) |
| --- | --- | --- |
| C#CCCC(C)C([NH-])=O | N | 1493 |
| [C-]#CCCC(C)C(N)=O | C | 1534 |
| C#CCC[C-](C)C(N)=O | C | 1560 |